**Vibrations of C#Cc1ccccc1[N+](=O)[O-], C8H5NO2, computed (gas phase, harmonic)**

Frequencies (harmonic, cm-1): 45, 113, 145, 172, 244, 350, 364, 403, 471, 528, 548, 588, 646, 662, 673, 705, 762, 785, 800, 870, 898, 981, 1010, 1059, 1105, 1171, 1178, 1225, 1285, 1331, 1389, 1477, 1516, 1589, 1618, 1658, 2172, 3197, 3210, 3218, 3231, 3462
Zero-point energy: 69.8 kcal/mol
Entropy at 298.15 K (vibrations below 60 cm^-1 counted as 60): 392.7 J/(mol K)
Rotational constants (GHz): 1.529, 1.218, 0.697